# Calculated proton affinities of COC(=O)C1CCC2CCCC21 (gas phase, 298.15 K, ±2 kJ/mol)

| ion formed | atom | proton affinity (kJ/mol) |
| --- | --- | --- |
| COC(=[OH+])C1CCC2CCCC21 | O | 853.3 |